# Enthalpies of isomers of C11H11BrO (calculated, gas phase, 298.15 K, from a machine-learned potential, ±0.2 kcal/mol)

isomer: ΔH relative to the lowest isomer listed (kcal/mol)
O=C(/C=C/CBr)Cc1ccccc1: 0.0
O=C(/C=C\CBr)Cc1ccccc1: 1.4